Torsional energies, computed (gas phase, the rest relaxed at each angle, atoms numbered as in the SMILES, hydrogens last, from a machine-learned potential, ±0.4 kJ/mol):

C=Cc1cccc(F)c1:

C1-C2-C3-C4 angle (degrees),torsional energy (kJ/mol)
0,0.7
15,0.8
30,1.7
45,4.5
60,9.0
75,13.3
90,15.2
105,13.4
120,8.9
135,4.3
150,1.4
165,0.2
180,0.0
195,0.2
210,1.4
225,4.3
240,8.9
255,13.4
270,15.2
285,13.3
300,9.0
315,4.5
330,1.7
345,0.8

CC#CC[C@@H](C#N)S(C)(=O)=O:

C4-C5-S8-C9 angle (degrees),torsional energy (kJ/mol)
0,30.2
15,28.7
30,23.4
45,18.0
60,14.6
75,13.9
90,16.3
105,20.2
120,21.0
135,16.6
150,9.5
165,3.2
180,0.0
195,0.9
210,4.9
225,9.4
240,11.1
255,8.7
270,4.6
285,2.2
300,3.7
315,9.1
330,17.4
345,25.8